Computed tautomeric equilibria (isolated molecules, 298.15 K, machine-learned potential, ±1.9 kJ/mol)

tautomer A           tautomer B             ΔH (A to B) (kJ/mol)  ΔG (A to B) (kJ/mol)
CS(=O)C1CC(=O)OC1=O  CS(=O)c1cc(O)oc1O      121                   121
CS(=O)C1CC(=O)OC1=O  CS(=O)C1C=C(O)OC1=O    83                    82
CS(=O)C1CC(=O)OC1=O  CS(=O)C1=C(O)OC(=O)C1  57                    59